Computed bonds broken and formed (isolated molecules, 298.15 K, bond dissociation enthalpies in kJ/mol, ±2 kJ/mol):

CCCCC(C)Cl + F -> CCF + CCC(C)Cl
Broken: C-C in CCCCC(C)Cl 371.3, F-H in F 570.3
Formed: C-F in CCF 473.2, C-H in CCC(C)Cl 425.7
ΔH = 941.6 - 898.9 = 42.7 kJ/mol

CCCCC(C)N(C)C + ClCl -> CCCCl + CC(CCl)N(C)C
Broken: C-C in CCCCC(C)N(C)C 370.7, Cl-Cl in ClCl 242.0
Formed: C-Cl in CCCCl 356.2, C-Cl in CC(CCl)N(C)C 353.0
ΔH = 612.7 - 709.2 = -96.5 kJ/mol

CCCCC(C)N=[N+]=[N-] + [H][H] -> CCCCCN=[N+]=[N-] + C
Broken: C-C in CCCCC(C)N=[N+]=[N-] 345.3, H-H in [H][H] 435.4
Formed: C-H in CCCCCN=[N+]=[N-] 380.5, C-H in C 438.0
ΔH = 780.7 - 818.5 = -37.8 kJ/mol

CCCCC(C)OC + Cl -> CCl + CCCCCOC
Broken: C-C in CCCCC(C)OC 360.3, Cl-H in Cl 431.1
Formed: C-Cl in CCl 349.7, C-H in CCCCCOC 398.2
ΔH = 791.4 - 747.9 = 43.5 kJ/mol